Calculated positions (Å), relaxed molecules. Atoms in the order of the SMILES, hydrogens last

## C#CC/C=C\CC(=O)O

atom x y z
C1 2.245 0.826 3.015
C2 1.333 0.820 2.228
C3 0.246 0.818 1.247
C4 0.769 0.916 -0.159
C5 0.542 0.040 -1.139
C6 -0.272 -1.222 -0.999
C7 -1.733 -0.907 -1.182
O8 -2.509 -0.669 -0.293
O9 -2.082 -0.872 -2.484
H10 3.043 0.829 3.714
H11 -0.374 -0.067 1.378
H12 -0.405 1.673 1.444
H13 1.380 1.783 -0.374
H14 0.947 0.244 -2.121
H15 -0.153 -1.661 -0.013
H16 0.036 -1.946 -1.750
H17 -3.011 -0.609 -2.510

C4=C5 Z: C3 and C6 on the same side

## [SiH3]c1ccccc1

atom x y z
Si1 0.869 0.057 -2.307
C2 0.207 0.001 -0.567
C3 -1.102 0.404 -0.281
C4 -1.590 0.387 1.021
C5 -0.772 -0.037 2.063
C6 0.531 -0.446 1.798
C7 1.014 -0.426 0.494
H8 1.499 1.361 -2.599
H9 -0.236 -0.150 -3.264
H10 1.887 -0.998 -2.482
H11 -1.753 0.730 -1.082
H12 -2.604 0.701 1.223
H13 -1.150 -0.054 3.076
H14 1.168 -0.780 2.605
H15 2.028 -0.752 0.303

## COc1ccc(COC(=S)CB(O)O)cc1

atom x y z
C1 -0.206 -4.805 1.342
O2 -0.986 -4.163 0.351
C3 -1.029 -2.807 0.381
C4 -1.796 -2.203 -0.618
C5 -1.899 -0.826 -0.672
C6 -1.247 -0.020 0.265
C7 -1.331 1.466 0.189
O8 -0.206 1.917 -0.605
C9 -0.001 3.239 -0.732
S10 -0.933 4.391 -0.055
C11 1.215 3.482 -1.564
B12 2.547 2.847 -0.971
O13 3.705 3.529 -1.170
O14 2.581 1.654 -0.321
C15 -0.493 -0.634 1.256
C16 -0.373 -2.021 1.325
H17 -0.588 -4.594 2.342
H18 0.839 -4.499 1.279
H19 -0.285 -5.867 1.140
H20 -2.299 -2.834 -1.337
H21 -2.493 -0.366 -1.451
H22 -1.265 1.938 1.168
H23 -2.244 1.811 -0.296
H24 1.053 2.998 -2.534
H25 1.335 4.547 -1.734
H26 4.461 3.050 -0.820
H27 1.705 1.258 -0.267
H28 0.014 -0.026 1.996
H29 0.220 -2.464 2.109

## OCCC[C@H](Br)CF

atom x y z
O1 1.494 1.208 -1.129
C2 1.586 1.385 0.282
C3 0.213 1.208 0.891
C4 -0.352 -0.205 0.788
C5 -0.841 -0.624 -0.586
Br6 -2.401 0.429 -1.116
C7 -1.299 -2.064 -0.623
F8 -0.214 -2.884 -0.335
H9 2.356 1.370 -1.513
H10 1.960 2.386 0.512
H11 2.279 0.654 0.710
H12 -0.476 1.923 0.438
H13 0.293 1.470 1.948
H14 0.418 -0.925 1.080
H15 -1.179 -0.321 1.490
H16 -0.099 -0.430 -1.353
H17 -1.671 -2.334 -1.608
H18 -2.069 -2.247 0.127

C5 [C@H]: H16, Br6, C7 anticlockwise seen from C4

## O=C1OC[C@H](c2cccs2)[C@H]1C1CCC1

atom x y z
O1 -1.507 -0.327 -3.267
C2 -1.626 -0.455 -2.084
O3 -2.698 -1.077 -1.526
C4 -2.579 -1.069 -0.097
C5 -1.087 -0.888 0.184
C6 -0.765 -0.380 1.548
C7 0.004 -0.987 2.502
C8 0.128 -0.220 3.694
C9 -0.554 0.959 3.624
S10 -1.346 1.142 2.115
C11 -0.675 0.002 -0.991
C12 0.777 -0.064 -1.396
C13 1.298 0.903 -2.481
C14 2.614 1.013 -1.679
C15 1.843 0.517 -0.437
H16 -2.982 -2.006 0.278
H17 -3.162 -0.238 0.303
H18 -0.592 -1.857 0.068
H19 0.471 -1.948 2.348
H20 0.695 -0.528 4.558
H21 -0.638 1.728 4.374
H22 -0.940 1.043 -0.763
H23 1.035 -1.092 -1.664
H24 1.334 0.541 -3.505
H25 0.740 1.840 -2.456
H26 3.343 0.276 -2.013
H27 3.095 1.986 -1.621
H28 2.341 -0.164 0.249
H29 1.431 1.351 0.133

C5 [C@H]: H18, C6, C11 anticlockwise seen from C4

## C/C(=C\N)C1CCC1

atom x y z
C1 0.542 -0.419 2.012
C2 0.162 -0.651 0.580
C3 -0.492 -1.738 0.152
N4 -0.990 -2.784 0.943
C5 0.539 0.452 -0.354
C6 -0.093 1.856 -0.148
C7 -0.036 2.042 -1.679
C8 0.033 0.505 -1.811
H9 0.411 -1.297 2.643
H10 1.588 -0.116 2.084
H11 -0.054 0.387 2.448
H12 -0.741 -1.834 -0.896
H13 -0.563 -2.858 1.852
H14 -0.975 -3.677 0.476
H15 1.627 0.573 -0.357
H16 -1.122 1.756 0.197
H17 0.434 2.573 0.480
H18 0.900 2.507 -1.984
H19 -0.863 2.557 -2.162
H20 -0.970 0.086 -1.891
H21 0.664 0.078 -2.589

C2=C3 E: C5 and N4 on opposite sides